Computed geometry (isolated molecules, Å, at the energy minimum)

24
C8H16
C -1.3682 0.9255 -0.5988
H -0.8379 2.3582 0.9697
H 2.6472 -2.8115 1.4745
H 0.2061 2.3960 -0.4365
H -1.0719 1.9291 -2.4816
H -2.6065 1.0637 -2.3734
C -1.8944 1.6693 -1.8126
C 0.6032 0.6907 0.8633
H -2.3949 2.5939 -1.5235
H 2.3574 -1.1578 2.0044
H -2.2105 0.6641 0.0492
H 1.9419 -1.3788 -0.4560
C 1.1997 -1.7351 0.2647
C -0.3485 1.7292 0.2267
C 0.1056 -0.6878 0.3891
H 1.6251 0.8439 0.5081
C 1.8809 -2.0464 1.5905
H 0.1239 -0.1690 -1.7025
H 1.1569 -2.4060 2.3229
H -1.2651 -1.1683 -1.2609
H 0.6323 0.7634 1.9493
H -0.6430 -1.0518 1.1022
C -0.6150 -0.3629 -0.9161
H 0.7758 -2.6517 -0.1528
SMILES: CC[C@H]1CC[C@@H](C)C1